# Bond dissociation enthalpies, calculated (gas phase, 298.15 K, some bonds left out, ±0.6 kcal/mol)

## COc1cccc2ccc(CN)cc12

| bond | radicals formed | bond dissociation enthalpy (kcal/mol) |
| --- | --- | --- |
| C-O | methyl radical, [CH3] + NCc1ccc2cccc([O])c2c1 | 59.0 |
| C-O | methoxy radical, C[O] + NCc1ccc2ccc[c]c2c1 | 102.5 |
| C-C | COc1cccc2cc[c]cc12 + [CH2]N | 95.6 |
| C-N | [CH2]c1ccc2cccc(OC)c2c1 + amino radical, [NH2] | 72.3 |
| C-H | [CH2]Oc1cccc2ccc(CN)cc12 + hydrogen atom, [H] | 97.8 |
| C-H | COc1[c]ccc2ccc(CN)cc12 + hydrogen atom, [H] | 112.8 |
| C-H | COc1c[c]cc2ccc(CN)cc12 + hydrogen atom, [H] | 112.5 |
| C-H | COc1cc[c]c2ccc(CN)cc12 + hydrogen atom, [H] | 113.9 |
| C-H | COc1cccc2[c]cc(CN)cc12 + hydrogen atom, [H] | 112.9 |
| C-H | COc1cccc2c[c]c(CN)cc12 + hydrogen atom, [H] | 112.5 |
| C-H | COc1cccc2ccc([CH]N)cc12 + hydrogen atom, [H] | 80.1 |
| N-H | COc1cccc2ccc(C[NH])cc12 + hydrogen atom, [H] | 100.3 |
| C-H | COc1cccc2ccc(CN)[c]c12 + hydrogen atom, [H] | 113.7 |

## CS(=O)(=O)c1cc(Cc2ccccc2)n[nH]1

| bond | radicals formed | bond dissociation enthalpy (kcal/mol) |
| --- | --- | --- |
| C-S | methyl radical, [CH3] + O=[S](=O)c1cc(Cc2ccccc2)n[nH]1 | 73.3 |
| C-S | C[S](=O)=O + [c]1cc(Cc2ccccc2)n[nH]1 | 87.3 |
| C-C | CS(=O)(=O)c1c[c]n[nH]1 + benzyl radical, [CH2]c1ccccc1 | 97.9 |
| C-C | [CH2]c1cc(S(C)(=O)=O)[nH]n1 + phenyl radical, [c]1ccccc1 | 93.6 |
| C-H | [CH2]S(=O)(=O)c1cc(Cc2ccccc2)n[nH]1 + hydrogen atom, [H] | 104.2 |
| C-H | CS(=O)(=O)c1[c]c(Cc2ccccc2)n[nH]1 + hydrogen atom, [H] | 121.7 |
| C-H | CS(=O)(=O)c1cc([CH]c2ccccc2)n[nH]1 + hydrogen atom, [H] | 82.6 |
| C-H | CS(=O)(=O)c1cc(Cc2[c]cccc2)n[nH]1 + hydrogen atom, [H] | 112.7 |
| C-H | CS(=O)(=O)c1cc(Cc2c[c]ccc2)n[nH]1 + hydrogen atom, [H] | 112.5 |
| C-H | CS(=O)(=O)c1cc(Cc2cc[c]cc2)n[nH]1 + hydrogen atom, [H] | 113.0 |
| N-H | CS(=O)(=O)C1=CC(Cc2ccccc2)=N[N]1 + hydrogen atom, [H] | 107.9 |

## CC(=O)Oc1cc(Cl)nc(Br)c1

| bond | radicals formed | bond dissociation enthalpy (kcal/mol) |
| --- | --- | --- |
| C-C | methyl radical, [CH3] + O=[C]Oc1cc(Cl)nc(Br)c1 | 94.2 |
| C-O | acetyl radical, C[C]=O + [O]c1cc(Cl)nc(Br)c1 | 83.3 |
| C-O | CC([O])=O + Clc1c[c]cc(Br)n1 | 99.5 |
| C-Cl | CC(=O)Oc1c[c]nc(Br)c1 + chlorine atom, [Cl] | 92.9 |
| C-Br | CC(=O)Oc1c[c]nc(Cl)c1 + bromine atom, [Br] | 77.6 |
| C-H | [CH2]C(=O)Oc1cc(Cl)nc(Br)c1 + hydrogen atom, [H] | 98.5 |
| C-H | CC(=O)Oc1[c]c(Cl)nc(Br)c1 + hydrogen atom, [H] | 117.2 |
| C-H | CC(=O)Oc1[c]c(Br)nc(Cl)c1 + hydrogen atom, [H] | 115.1 |

## CSC1CCN(OC(C)=O)CC1

| bond | radicals formed | bond dissociation enthalpy (kcal/mol) |
| --- | --- | --- |
| C-S | methyl radical, [CH3] + CC(=O)ON1CCC([S])CC1 | 73.7 |
| C-S | C[S] + CC(=O)ON1CC[CH]CC1 | 71.8 |
| N-O | CSC1CC[N]CC1 + CC([O])=O | 54.4 |
| C-O | CSC1CCN([O])CC1 + acetyl radical, C[C]=O | 65.9 |
| C-C | CSC1CCN(O[C]=O)CC1 + methyl radical, [CH3] | 91.4 |
| C-H | [CH2]SC1CCN(OC(C)=O)CC1 + hydrogen atom, [H] | 93.1 |
| C-H | CS[C]1CCN(OC(C)=O)CC1 + hydrogen atom, [H] | 92.6 |
| C-H | CSC1[CH]CN(OC(C)=O)CC1 + hydrogen atom, [H] | 100.0 |
| C-H | CSC1C[CH]N(OC(C)=O)CC1 + hydrogen atom, [H] | 94.5 |
| C-H | [CH2]C(=O)ON1CCC(SC)CC1 + hydrogen atom, [H] | 97.7 |

## CCc1c(C=O)ncnc1COc1cccc(O)c1

| bond | radicals formed | bond dissociation enthalpy (kcal/mol) |
| --- | --- | --- |
| C-C | methyl radical, [CH3] + [CH2]c1c(C=O)ncnc1COc1cccc(O)c1 | 78.0 |
| C-C | ethyl radical, [CH2]C + O=Cc1[c]c(COc2cccc(O)c2)ncn1 | 105.4 |
| C-C | CCc1[c]ncnc1COc1cccc(O)c1 + formyl radical, [CH]=O | 90.1 |
| C-C | CCc1[c]ncnc1C=O + [CH2]Oc1cccc(O)c1 | 96.1 |
| C-O | [CH2]c1ncnc(C=O)c1CC + [O]c1cccc(O)c1 | 55.3 |
| C-O | CCc1c(C=O)ncnc1C[O] + Oc1c[c]ccc1 | 102.9 |
| C-O | CCc1c(C=O)ncnc1COc1c[c]ccc1 + hydroxyl radical, [OH] | 111.6 |
| C-H | [CH2]Cc1c(C=O)ncnc1COc1cccc(O)c1 + hydrogen atom, [H] | 101.9 |
| C-H | C[CH]c1c(C=O)ncnc1COc1cccc(O)c1 + hydrogen atom, [H] | 91.6 |
| C-H | CCc1c([C]=O)ncnc1COc1cccc(O)c1 + hydrogen atom, [H] | 91.6 |
| C-H | CCc1c(C=O)n[c]nc1COc1cccc(O)c1 + hydrogen atom, [H] | 109.5 |
| C-H | CCc1c([CH]Oc2cccc(O)c2)ncnc1C=O + hydrogen atom, [H] | 86.4 |
| C-H | CCc1c(C=O)ncnc1COc1[c]ccc(O)c1 + hydrogen atom, [H] | 114.2 |
| C-H | CCc1c(C=O)ncnc1COc1c[c]cc(O)c1 + hydrogen atom, [H] | 112.7 |
| C-H | CCc1c(C=O)ncnc1COc1cc[c]c(O)c1 + hydrogen atom, [H] | 115.2 |
| O-H | CCc1c(C=O)ncnc1COc1cccc([O])c1 + hydrogen atom, [H] | 87.7 |
| C-H | CCc1c(C=O)ncnc1COc1[c]c(O)ccc1 + hydrogen atom, [H] | 114.7 |

## CCc1cc(CN)ccn1

| bond | radicals formed | bond dissociation enthalpy (kcal/mol) |
| --- | --- | --- |
| C-C | methyl radical, [CH3] + [CH2]c1cc(CN)ccn1 | 79.0 |
| C-C | ethyl radical, [CH2]C + NCc1c[c]ncc1 | 98.8 |
| C-C | CCc1c[c]ccn1 + [CH2]N | 94.9 |
| C-N | [CH2]c1ccnc(CC)c1 + amino radical, [NH2] | 74.0 |
| C-H | [CH2]Cc1cc(CN)ccn1 + hydrogen atom, [H] | 101.8 |
| C-H | C[CH]c1cc(CN)ccn1 + hydrogen atom, [H] | 87.7 |
| C-H | CCc1[c]c(CN)ccn1 + hydrogen atom, [H] | 112.5 |
| C-H | CCc1cc([CH]N)ccn1 + hydrogen atom, [H] | 79.4 |
| N-H | CCc1cc(C[NH])ccn1 + hydrogen atom, [H] | 100.0 |
| C-H | CCc1cc(CN)[c]cn1 + hydrogen atom, [H] | 113.4 |
| C-H | CCc1cc(CN)c[c]n1 + hydrogen atom, [H] | 106.8 |

## O=[N+]([O-])OCC1CC1

| bond | radicals formed | bond dissociation enthalpy (kcal/mol) |
| --- | --- | --- |
| C-O | [O][N+](=O)[O-] + [CH2]C1CC1 | 80.8 |
| C-C | [CH2]O[N+](=O)[O-] + [CH]1CC1 | 99.6 |
| C-H | O=[N+]([O-])OC[C]1CC1 + hydrogen atom, [H] | 108.1 |
| C-H | O=[N+]([O-])OCC1[CH]C1 + hydrogen atom, [H] | 109.1 |
| N-O | O=[N+][O-] + [O]CC1CC1 | 41.3 |

## c1ccc(OCSSCc2cccs2)cc1

| bond | radicals formed | bond dissociation enthalpy (kcal/mol) |
| --- | --- | --- |
| C-O | phenoxy radical, [O]c1ccccc1 + [CH2]SSCc1cccs1 | 62.8 |
| C-S | [CH2]Oc1ccccc1 + [S]SCc1cccs1 | 59.5 |
| S-S | [S]COc1ccccc1 + [S]Cc1cccs1 | 70.1 |
| C-S | [S]SCOc1ccccc1 + [CH2]c1cccs1 | 49.2 |
| C-C | [CH2]SSCOc1ccccc1 + [c]1cccs1 | 105.1 |
| C-H | [c]1ccc(OCSSCc2cccs2)cc1 + hydrogen atom, [H] | 113.7 |
| C-H | [c]1cccc(OCSSCc2cccs2)c1 + hydrogen atom, [H] | 112.7 |
| C-H | [c]1ccccc1OCSSCc1cccs1 + hydrogen atom, [H] | 112.1 |
| C-H | [CH](Oc1ccccc1)SSCc1cccs1 + hydrogen atom, [H] | 93.9 |
| C-H | [CH](SSCOc1ccccc1)c1cccs1 + hydrogen atom, [H] | 84.6 |
| C-H | [c]1ccsc1CSSCOc1ccccc1 + hydrogen atom, [H] | 116.1 |
| C-H | [c]1csc(CSSCOc2ccccc2)c1 + hydrogen atom, [H] | 115.4 |
| C-H | [c]1ccc(CSSCOc2ccccc2)s1 + hydrogen atom, [H] | 117.4 |